Bond lengths and angles of CO[C@@H]1CC[C@@H](C(C)=O)S[C@H]1OC(=O)[C@H]1CCC[C@H]1C(F)(F)F, calculated (gas phase, atoms numbered as in the SMILES, hydrogens last)

bond     length (Å)
C1-O2    1.413
O2-C3    1.407
C3-C4    1.517
C4-C5    1.526
C5-C6    1.523
C6-C7    1.526
C7-C8    1.508
C7=O9    1.212
C6-S10   1.822
S10-C11  1.795
C11-O12  1.434
O12-C13  1.354
C13=O14  1.201
C13-C15  1.511
C15-C16  1.539
C16-C17  1.544
C17-C18  1.541
C18-C19  1.531
C19-C20  1.506
C20-F21  1.340
C20-F22  1.337
C20-F23  1.343
C11-C3   1.532
C19-C15  1.543
C1-H24   1.094
C1-H25   1.092
C1-H26   1.086
C3-H27   1.099
C4-H28   1.089
C4-H29   1.090
C5-H30   1.090
C5-H31   1.089
C6-H32   1.094
C8-H33   1.086
C8-H34   1.089
C8-H35   1.090
C11-H36  1.088
C15-H37  1.087
C16-H38  1.088
C16-H39  1.090
C17-H40  1.088
C17-H41  1.086
C18-H42  1.088
C18-H43  1.088
C19-H44  1.092

angle        value (degrees)
C1-O2-C3     114.2
O2-C3-C4     107.5
O2-C3-C11    111.9
C4-C3-C11    112.0
C3-C4-C5     112.9
C4-C5-C6     113.9
C5-C6-C7     114.0
C5-C6-S10    113.0
C7-C6-S10    111.1
C6-C7-C8     117.3
C6-C7-O9     121.1
C8-C7-O9     121.6
C6-S10-C11   99.6
S10-C11-O12  113.1